Reaction energies (computed, gas phase, 298.15 K, ±0.6 kcal/mol)

| reaction | type | reaction enthalpy (kcal/mol) |
| --- | --- | --- |
| CC(=O)OC1CCO1 + ClCl = CC(=O)OC1CC(Cl)O1 + Cl | chlorination of a saturated carbon | -32.7 |
| CC(=O)OC1CCO1 + O = CC(=O)O + OC1CCO1 | hydrolysis of the C(=O)-O bond | 0.6 |
| CC(=O)OC1CCO1 + ClCl = CC(=O)OC1OCC1Cl + Cl | chlorination of a saturated carbon | -28.1 |
| CC(=O)OC1CCO1 + C = CC + O=COC1CCO1 | exchange of groups with methane | 10.2 |
| CC(C)(C)C1CCO1 + C = CC(C)C + CC1CCO1 | exchange of groups with methane | 5.3 |
| CC(C)(C)C1CCO1 + ClCl = CC(C)(C)C1OCC1Cl + Cl | chlorination of a saturated carbon | -30.3 |
| CC(C)(C)C1CCO1 + ClCl = CC(C)(C)C1CC(Cl)O1 + Cl | chlorination of a saturated carbon | -34.7 |
| CC1CCO1 + ClCl = CC1(Cl)CCO1 + Cl | chlorination of a saturated carbon | -35.6 |
| CC1CCO1 + ClCl = ClCC1CCO1 + Cl | chlorination of a saturated carbon | -28.0 |
| CCC1CCO1 + C = CC + CC1CCO1 | exchange of groups with methane | 2.9 |
| CCC1CCO1 + ClCl = CCC1CC(Cl)O1 + Cl | chlorination of a saturated carbon | -34.7 |
| CCC1CCO1 + ClCl = ClCCC1CCO1 + Cl | chlorination of a saturated carbon | -28.8 |
| COC(=O)C1CCO1 + ClCl = COC(=O)C1CC(Cl)O1 + Cl | chlorination of a saturated carbon | -33.8 |
| COC(=O)C1CCO1 + ClCl = COC(=O)C1(Cl)CCO1 + Cl | chlorination of a saturated carbon | -32.5 |
| COC(=O)C1CCO1 + C = CC1CCO1 + COC=O | exchange of groups with methane | 4.0 |
| COC(=O)C1CCO1 + O = CO + O=C(O)C1CCO1 | hydrolysis of the C(=O)-O bond | 3.0 |
| CP(C)C1CCO1 + ClCl = CP(C)C1(Cl)CCO1 + Cl | chlorination of a saturated carbon | -34.3 |
| CP(C)C1CCO1 + ClCl = CP(C)C1CC(Cl)O1 + Cl | chlorination of a saturated carbon | -34.5 |
| CSC1CCO1 + ClCl = ClCSC1CCO1 + Cl | chlorination of a saturated carbon | -27.3 |
| CSC1CCO1 + OO = CS(=O)C1CCO1 + O | oxidation of the sulfur atom with hydrogen peroxide | -51.4 |
| CSC1CCO1 + ClCl = CSC1OCC1Cl + Cl | chlorination of a saturated carbon | -28.4 |
| FC(F)(F)C1CCO1 + C = CC1CCO1 + FC(F)F | exchange of groups with methane | 5.7 |
| FC(F)(F)C1CCO1 + ClCl = FC(F)(F)C1CC(Cl)O1 + Cl | chlorination of a saturated carbon | -32.7 |
| FC(F)(F)C1CCO1 + ClCl = FC(F)(F)C1(Cl)CCO1 + Cl | chlorination of a saturated carbon | -30.1 |
| FC(F)C1CCO1 + ClCl = FC(F)C1(Cl)CCO1 + Cl | chlorination of a saturated carbon | -32.4 |
| FC(F)C1CCO1 + ClCl = FC(F)(Cl)C1CCO1 + Cl | chlorination of a saturated carbon | -30.0 |
| FC(F)C1CCO1 + C = CC1CCO1 + FCF | exchange of groups with methane | 6.6 |
| N#CC1CCO1 + C = C#N + CC1CCO1 | exchange of groups with methane | 3.4 |
| N#CC1CCO1 + O = NC(=O)C1CCO1 | addition of water to the C≡N bond | -23.3 |
| N#CC1CCO1 + ClCl = N#CC1(Cl)CCO1 + Cl | chlorination of a saturated carbon | -29.4 |
| N#CC1CCO1 + ClCl = N#CC1OCC1Cl + Cl | chlorination of a saturated carbon | -27.8 |
| O=C(O)CC1CCO1 + CN = CNC(=O)CC1CCO1 + O | condensation of the acid with methylamine | -8.6 |
| O=C(O)CC1CCO1 + ClCl = O=C(O)CC1(Cl)CCO1 + Cl | chlorination of a saturated carbon | -34.6 |
| O=C(O)CC1CCO1 = CC1CCO1 + O=C=O | loss of carbon dioxide | -7.4 |
| O=C(O)CC1CCO1 + CO = COC(=O)CC1CCO1 + O | esterification with methanol | -5.1 |
| O=C(O)CC1CCO1 + C = CCC1CCO1 + O=CO | exchange of groups with methane | 8.9 |
| O=C(O)CC1CCO1 + C = CC(=O)O + CC1CCO1 | exchange of groups with methane | 1.7 |
| O=C(O)CC1CCO1 + ClCl = O=C(O)CC1OCC1Cl + Cl | chlorination of a saturated carbon | -29.8 |
| O=CC1CCO1 + NO = ON=CC1CCO1 + O | oxime formation | -14.0 |
| O=CC1CCO1 + ClCl = O=CC1CC(Cl)O1 + Cl | chlorination of a saturated carbon | -33.5 |
| O=CC1CCO1 + C = C=O + CC1CCO1 | exchange of groups with methane | 7.0 |
| O=CC1CCO1 + CO = COC(O)C1CCO1 | addition of methanol to the carbonyl group | -15.5 |
| O=CC1CCO1 + [H][H] = OCC1CCO1 | hydrogenation of the C=O bond | -21.9 |
| O=CC1CCO1 + CN = CN=CC1CCO1 + O | imine formation with methylamine | -6.1 |
| O=CC1CCO1 + C#N = N#CC(O)C1CCO1 | addition of hydrogen cyanide to the carbonyl group | -17.3 |
| O=CC1CCO1 + OO = O=C(O)C1CCO1 + O | oxidation of the C(=O)-H group with hydrogen peroxide | -88.8 |